## Conformers, computed (gas phase, atoms numbered as in the SMILES, hydrogens last, from a machine-learned potential, ±0.004 eV)

### F[C@H]1CCC[C@H]1OC(F)(F)F

conformer: shape | relative energy (eV)
- 1: C5-C6-O7-C8 -153°; C6-O7-C8-F9 -56° | 0.000
- 2: C5-C6-O7-C8 -90°; C6-O7-C8-F9 -62° | 0.016
- 3: C5-C6-O7-C8 -104°; C6-O7-C8-F9 177° | 0.036
- 4: C5-C6-O7-C8 -170°; C6-O7-C8-F9 -100° | 0.113
- 5: C5-C6-O7-C8 60°; C6-O7-C8-F9 76° | 0.285

### C=C[C@H](Br)N/C=C/[S@](C)=O

- 1: C1-C2-C3-Br4 137°; C2-C3-N5-C6 -170°; C3-N5-C6-C7 7°; C6-C7-S8-C9 117° | 0.000
- 2: C1-C2-C3-Br4 -109°; C2-C3-N5-C6 -173°; C3-N5-C6-C7 5°; C6-C7-S8-C9 116° | 0.012
- 3: C1-C2-C3-Br4 7°; C2-C3-N5-C6 -167°; C3-N5-C6-C7 6°; C6-C7-S8-C9 117° | 0.045
- 4: C1-C2-C3-Br4 141°; C2-C3-N5-C6 65°; C3-N5-C6-C7 -8°; C6-C7-S8-C9 117° | 0.099
- 5: C1-C2-C3-Br4 2°; C2-C3-N5-C6 -164°; C3-N5-C6-C7 -155°; C6-C7-S8-C9 117° | 0.106